Computed bond lengths and angles (gas phase, atoms numbered as in the SMILES, hydrogens last):

**N#C/C=C/C=C=O**

| bond | length (Å) |
| --- | --- |
| N1#C2 | 1.159 |
| C2-C3 | 1.424 |
| C3=C4 | 1.345 |
| C4-C5 | 1.443 |
| C5=C6 | 1.325 |
| C6=O7 | 1.156 |
| C3-H8 | 1.081 |
| C4-H9 | 1.082 |
| C5-H10 | 1.080 |

| angle | value (degrees) |
| --- | --- |
| N1-C2-C3 | 179.0 |
| C2-C3-C4 | 121.5 |
| C3-C4-C5 | 123.3 |
| C4-C5-C6 | 121.6 |
| C5-C6-O7 | 179.7 |

**N#C/C=C\C=C=O**

| bond | length (Å) |
| --- | --- |
| N1#C2 | 1.160 |
| C2-C3 | 1.425 |
| C3=C4 | 1.347 |
| C4-C5 | 1.442 |
| C5=C6 | 1.325 |
| C6=O7 | 1.156 |
| C3-H8 | 1.078 |
| C4-H9 | 1.081 |
| C5-H10 | 1.081 |

| angle | value (degrees) |
| --- | --- |
| N1-C2-C3 | 178.4 |
| C2-C3-C4 | 121.3 |
| C3-C4-C5 | 124.2 |
| C4-C5-C6 | 121.2 |
| C5-C6-O7 | 179.9 |

**O=C(N[C@@H]1CCCN[C@H]2CCC[C@@H]21)c1cccnc1**

| bond | length (Å) |
| --- | --- |
| O1=C2 | 1.221 |
| C2-N3 | 1.355 |
| N3-C4 | 1.456 |
| C4-C5 | 1.533 |
| C5-C6 | 1.531 |
| C6-C7 | 1.535 |
| C7-N8 | 1.461 |
| N8-C9 | 1.451 |
| C9-C10 | 1.522 |
| C10-C11 | 1.544 |
| C11-C12 | 1.549 |
| C12-C13 | 1.527 |
| C2-C14 | 1.498 |
| C14:C15 | 1.392 |
| C15:C16 | 1.385 |
| C16:C17 | 1.391 |
| C17:N18 | 1.335 |
| N18:C19 | 1.335 |
| C13-C4 | 1.523 |
| C19:C14 | 1.394 |
| C13-C9 | 1.526 |
| N3-H20 | 1.005 |
| C4-H21 | 1.091 |
| C5-H22 | 1.090 |
| C5-H23 | 1.091 |
| C6-H24 | 1.093 |
| C6-H25 | 1.091 |
| C7-H26 | 1.090 |
| C7-H27 | 1.101 |
| N8-H28 | 1.011 |
| C9-H29 | 1.108 |
| C10-H30 | 1.090 |
| C10-H31 | 1.092 |
| C11-H32 | 1.089 |
| C11-H33 | 1.088 |
| C12-H34 | 1.091 |
| C12-H35 | 1.089 |
| C13-H36 | 1.095 |
| C15-H37 | 1.081 |
| C16-H38 | 1.080 |
| C17-H39 | 1.082 |
| C19-H40 | 1.084 |

| angle | value (degrees) |
| --- | --- |
| O1-C2-N3 | 122.9 |
| O1-C2-C14 | 121.1 |
| N3-C2-C14 | 116.0 |
| C2-N3-C4 | 121.2 |
| N3-C4-C5 | 112.5 |
| N3-C4-C13 | 111.2 |
| C5-C4-C13 | 111.6 |
| C4-C5-C6 | 117.0 |
| C5-C6-C7 | 117.8 |
| C6-C7-N8 | 114.6 |
| C7-N8-C9 | 112.2 |
| N8-C9-C10 | 114.5 |
| N8-C9-C13 | 114.0 |
| C10-C9-C13 | 101.7 |

**CSCN(C)/C=C/c1ccccc1**

| bond | length (Å) |
| --- | --- |
| C1-S2 | 1.803 |
| S2-C3 | 1.824 |
| C3-N4 | 1.437 |
| N4-C5 | 1.445 |
| N4-C6 | 1.380 |
| C6=C7 | 1.346 |
| C7-C8 | 1.464 |
| C8:C9 | 1.400 |
| C9:C10 | 1.389 |
| C10:C11 | 1.390 |
| C11:C12 | 1.392 |
| C12:C13 | 1.388 |
| C13:C8 | 1.401 |
| C1-H14 | 1.086 |
| C1-H15 | 1.089 |
| C1-H16 | 1.087 |
| C3-H17 | 1.089 |
| C3-H18 | 1.090 |
| C5-H19 | 1.095 |
| C5-H20 | 1.088 |
| C5-H21 | 1.089 |
| C6-H22 | 1.084 |
| C7-H23 | 1.082 |
| C9-H24 | 1.083 |
| C10-H25 | 1.081 |
| C11-H26 | 1.080 |
| C12-H27 | 1.081 |
| C13-H28 | 1.082 |

| angle | value (degrees) |
| --- | --- |
| C1-S2-C3 | 99.8 |
| S2-C3-N4 | 116.9 |
| C3-N4-C5 | 116.2 |
| C3-N4-C6 | 117.4 |
| C5-N4-C6 | 117.9 |
| N4-C6-C7 | 126.6 |
| C6-C7-C8 | 123.7 |
| C7-C8-C9 | 119.2 |
| C7-C8-C13 | 123.0 |
| C9-C8-C13 | 117.8 |
| C8-C9-C10 | 121.3 |
| C9-C10-C11 | 120.2 |
| C10-C11-C12 | 119.2 |
| C11-C12-C13 | 120.5 |

**CS[C@@H]1C(=O)N[C@H]1P(C)C**

| bond | length (Å) |
| --- | --- |
| C1-S2 | 1.803 |
| S2-C3 | 1.793 |
| C3-C4 | 1.541 |
| C4=O5 | 1.202 |
| C4-N6 | 1.368 |
| N6-C7 | 1.471 |
| C7-P8 | 1.849 |
| P8-C9 | 1.837 |
| P8-C10 | 1.834 |
| C7-C3 | 1.553 |
| C1-H11 | 1.088 |
| C1-H12 | 1.086 |
| C1-H13 | 1.087 |
| C3-H14 | 1.089 |
| N6-H15 | 1.006 |
| C7-H16 | 1.093 |
| C9-H17 | 1.091 |
| C9-H18 | 1.089 |
| C9-H19 | 1.089 |
| C10-H20 | 1.090 |
| C10-H21 | 1.089 |
| C10-H22 | 1.089 |

| angle | value (degrees) |
| --- | --- |
| C1-S2-C3 | 98.6 |
| S2-C3-C4 | 114.2 |
| S2-C3-C7 | 112.9 |
| C4-C3-C7 | 85.8 |
| C3-C4-O5 | 135.5 |
| C3-C4-N6 | 91.4 |
| O5-C4-N6 | 133.2 |
| C4-N6-C7 | 95.7 |
| N6-C7-P8 | 119.0 |
| N6-C7-C3 | 87.1 |
| P8-C7-C3 | 116.3 |
| C7-P8-C9 | 98.0 |
| C7-P8-C10 | 100.4 |
| C9-P8-C10 | 99.0 |

**CO[C@@H]1CO[C@@H](NC(C)=O)C1**

| bond | length (Å) |
| --- | --- |
| C1-O2 | 1.409 |
| O2-C3 | 1.416 |
| C3-C4 | 1.521 |
| C4-O5 | 1.425 |
| O5-C6 | 1.416 |
| C6-N7 | 1.448 |
| N7-C8 | 1.365 |
| C8-C9 | 1.509 |
| C8=O10 | 1.218 |
| C6-C11 | 1.534 |
| C11-C3 | 1.518 |
| C1-H12 | 1.086 |
| C1-H13 | 1.095 |
| C1-H14 | 1.093 |
| C3-H15 | 1.095 |
| C4-H16 | 1.087 |
| C4-H17 | 1.091 |
| C6-H18 | 1.089 |
| N7-H19 | 1.004 |
| C9-H20 | 1.086 |
| C9-H21 | 1.088 |
| C9-H22 | 1.089 |
| C11-H23 | 1.087 |
| C11-H24 | 1.085 |

| angle | value (degrees) |
| --- | --- |
| C1-O2-C3 | 112.9 |
| O2-C3-C4 | 112.8 |
| O2-C3-C11 | 107.6 |
| C4-C3-C11 | 101.4 |
| C3-C4-O5 | 105.0 |
| C4-O5-C6 | 109.4 |
| O5-C6-N7 | 111.8 |
| O5-C6-C11 | 107.0 |
| N7-C6-C11 | 113.8 |
| C6-N7-C8 | 123.3 |
| N7-C8-C9 | 115.2 |
| N7-C8-O10 | 122.9 |
| C9-C8-O10 | 121.9 |
| C6-C11-C3 | 103.7 |